Electron affinities of radicals (computed, isolated molecules, 298.15 K, ±2 kJ/mol)

radical: anion; electron affinity (kJ/mol)
O=C([CH]c1ccncn1)c1ccncc1COC1([N+](=O)[O-])CCC1: O=C([CH-]c1ccncn1)c1ccncc1COC1([N+](=O)[O-])CCC1; 328
CC(C)c1ccc2c(c1)[N]C(c1ccccc1)=N2: CC(C)c1ccc2nc(-c3ccccc3)[n-]c2c1; 302
CC1CCC[C](C#N)N1: CC1CCC[C-](C#N)N1; 88
CC1CCCC(C#N)[N]1: CC1CCCC(C#N)[N-]1; 154
[CH2]S(=O)(=O)c1cc(-c2ccccc2)ccn1: [CH2-]S(=O)(=O)c1cc(-c2ccccc2)ccn1; 232
CC(=O)c1cccc2c1[N]C(F)=C2: CC(=O)c1cccc2cc(F)[n-]c12; 294
C[C](CCC=O)C(=O)O: C[C-](CCC=O)C(=O)O; 177
CC(CCC=O)C([O])=O: CC(CCC=O)C(=O)[O-]; 353
[CH2]S(=O)Cc1ccc(Cl)cc1: [CH2-]S(=O)Cc1ccc(Cl)cc1; 197
CS(=O)[CH]c1ccc(Cl)cc1: CS(=O)[CH-]c1ccc(Cl)cc1; 203
COC(O)([CH]C=O)Oc1ccccc1: COC(O)([CH-]C=O)Oc1ccccc1; 278
O=C[C]1CCC(=O)C(Cc2ccccc2)C1: O=C[C-]1CCC(=O)C(Cc2ccccc2)C1; 205
O=CC1C[CH]C(=O)C(Cc2ccccc2)C1: O=CC1C[CH-]C(=O)C(Cc2ccccc2)C1; 206
O=CC1CCC(=O)[C](Cc2ccccc2)C1: O=CC1CCC(=O)[C-](Cc2ccccc2)C1; 199
COC(=O)[C](CO)CS(C)(=O)=O: COC(=O)[C-](CO)CS(C)(=O)=O; 256
COC(=O)C(C[O])CS(C)(=O)=O: COC(=O)C(C[O-])CS(C)(=O)=O; 267
COC(=O)C([CH]S(C)(=O)=O)CO: COC(=O)C([CH-]S(C)(=O)=O)CO; 244
[CH2]S(=O)(=O)CC(CO)C(=O)OC: [CH2-]S(=O)(=O)CC(CO)C(=O)OC; 259